# Reaction thermochemistry (calculated, gas phase, 298.15 K, machine-learned potential, ±0.8 kcal/mol)

reaction: type | reaction enthalpy (kcal/mol) | Gibbs energy of reaction (kcal/mol)
propene (C=CC) + COC=Cc1ccc(C#N)cc1 -> C=CCOC=Cc1ccc(C#N)cc1 + methane (C): reverse of the exchange of groups with methane | -4.2 | -1.7
Cc1ccc(C=COCC(Br)CBr)cc1 -> C=CCOC=Cc1ccc(C)cc1 + bromine (BrBr): reverse of the addition of bromine to the C=C bond | 28.7 | 17.2
Clc1ccc(C=COCCCBr)cc1 -> C=CCOC=Cc1ccc(Cl)cc1 + hydrogen bromide (Br): reverse of the addition of hydrogen bromide to the C=C bond | 18.3 | 7.3
Nc1ccc(C=COCCCO)cc1 -> C=CCOC=Cc1ccc(N)cc1 + water (O): reverse of the addition of water to the C=C bond | 11.2 | -0.4